Calculated conformers (gas phase, atoms numbered as in the SMILES, hydrogens last, machine-learned potential, ±0.1 kcal/mol)

O=C(O)[C@H]1CC[C@@](CC(=O)[C@@H]2CCCCS2)(B(O)O)OC1

conformer: shape | ΔE (kcal/mol)
1: O1-C2-O3-H22 0°; O1-C2-C4-C5 -6°; C6-C7-C8-C9 -174°; C7-C8-C9-O10 -67°; C8-C9-C11-C12 -164°; C2 on C4 equatorial; C8 on C7 equatorial; B17 on C7 axial; C9 on C11 axial | 0.00
2: O1-C2-O3-H22 -1°; O1-C2-C4-C5 -22°; C6-C7-C8-C9 -52°; C7-C8-C9-O10 -86°; C8-C9-C11-C12 -154°; C2 on C4 equatorial; C8 on C7 equatorial; B17 on C7 axial; C9 on C11 axial | 8.76
3: O1-C2-O3-H22 -1°; O1-C2-C4-C5 -8°; C6-C7-C8-C9 68°; C7-C8-C9-O10 24°; C8-C9-C11-C12 -166° | 9.75
4: O1-C2-O3-H22 -1°; O1-C2-C4-C5 -10°; C6-C7-C8-C9 174°; C7-C8-C9-O10 -39°; C8-C9-C11-C12 -73° | 10.56
5: O1-C2-O3-H22 1°; O1-C2-C4-C5 -69°; C6-C7-C8-C9 175°; C7-C8-C9-O10 -77°; C8-C9-C11-C12 9° | 14.14

CC(=O)c1cc(S(C)(=O)=O)c(O)c(CCO)c1Cl

1: C1-C2-C4-C5 -141°; C5-C6-S7-C8 -82°; C6-C11-O12-H26 6°; C11-C13-C14-C15 92°; C13-C14-C15-O16 -53°; hydrogen bond O12-H···O9 1.73 Å | 0.00
2: C1-C2-C4-C5 -143°; C5-C6-S7-C8 -83°; C6-C11-O12-H26 9°; C11-C13-C14-C15 -87°; C13-C14-C15-O16 180°; hydrogen bond O12-H···O9 1.74 Å | 0.56
3: C1-C2-C4-C5 143°; C5-C6-S7-C8 -89°; C6-C11-O12-H26 12°; C11-C13-C14-C15 -82°; C13-C14-C15-O16 -57°; hydrogen bond O12-H···O10 1.76 Å | 0.68
4: C1-C2-C4-C5 -142°; C5-C6-S7-C8 -82°; C6-C11-O12-H26 8°; C11-C13-C14-C15 -77°; C13-C14-C15-O16 -62°; hydrogen bond O12-H···O10 1.74 Å | 1.02
5: C1-C2-C4-C5 -147°; C5-C6-S7-C8 88°; C6-C11-O12-H26 -10°; C11-C13-C14-C15 -88°; C13-C14-C15-O16 -180°; hydrogen bond O12-H···O9 1.76 Å | 1.17

CC(C)(C)CS(=O)(=O)NCF

1: C1-C2-C5-S6 -169°; C2-C5-S6-O7 -170°; C5-S6-N9-C10 71°; S6-N9-C10-F11 -80° | 0.00
2: C1-C2-C5-S6 -51°; C2-C5-S6-O7 76°; C5-S6-N9-C10 75°; S6-N9-C10-F11 -81° | 0.11
3: C1-C2-C5-S6 63°; C2-C5-S6-O7 68°; C5-S6-N9-C10 74°; S6-N9-C10-F11 -80° | 0.16

CC(C)(C)CO[C@H]1C[C@H]2N(C#N)CS[C@]21C(F)(F)F

1: C1-C2-C5-O6 61°; C2-C5-O6-C7 -180°; C5-O6-C7-C8 -180°; S14-C15-C16-F17 63° | 0.00
2: C1-C2-C5-O6 -178°; C2-C5-O6-C7 -179°; C5-O6-C7-C8 176°; S14-C15-C16-F17 -180° | 0.41
3: C1-C2-C5-O6 -61°; C2-C5-O6-C7 -177°; C5-O6-C7-C8 178°; S14-C15-C16-F17 179° | 0.52
4: C1-C2-C5-O6 -61°; C2-C5-O6-C7 178°; C5-O6-C7-C8 179°; S14-C15-C16-F17 62° | 0.87
5: C1-C2-C5-O6 180°; C2-C5-O6-C7 -176°; C5-O6-C7-C8 73°; S14-C15-C16-F17 -58° | 1.92

NC(=O)c1cccc(C(=O)OCCO)c1

1: H16-N1-C2-O3 -8°; N1-C2-C4-C5 -163°; C7-C8-C9-O10 179°; C8-C9-O11-C12 -175°; C9-O11-C12-C13 -75°; hydrogen bond O14-H···O10 1.92 Å | 0.00
2: H16-N1-C2-O3 -9°; N1-C2-C4-C5 -163°; C7-C8-C9-O10 0°; C8-C9-O11-C12 175°; C9-O11-C12-C13 73°; hydrogen bond O14-H···O10 1.92 Å | 0.28
3: H16-N1-C2-O3 -163°; N1-C2-C4-C5 -164°; C7-C8-C9-O10 176°; C8-C9-O11-C12 -180°; C9-O11-C12-C13 178° | 0.35
4: H16-N1-C2-O3 -160°; N1-C2-C4-C5 20°; C7-C8-C9-O10 -2°; C8-C9-O11-C12 176°; C9-O11-C12-C13 73°; hydrogen bond O14-H···O10 1.92 Å | 0.57
5: H16-N1-C2-O3 9°; N1-C2-C4-C5 160°; C7-C8-C9-O10 3°; C8-C9-O11-C12 -179°; C9-O11-C12-C13 -179° | 0.85

O=[N+]([O-])c1cccc(C2CC2)n1

1: O1-N2-C4-C5 -179°; C7-C8-C9-C10 -146° | 0.00
2: O1-N2-C4-C5 2°; C7-C8-C9-C10 35° | 2.10